# Isomers, calculated (isolated molecules, 298.15 K)

## C13H24N2O2S (±0.3 kcal/mol)

isomer: enthalpy above the lowest of these (kcal/mol)
O=C(N[C@H]1CCCCS1)O[C@@H]1CCCCCCN1: 2.5
O=C(N[C@H]1CCCCS1)O[C@H]1CCCCCCN1: 0.0

## C10H18O2 (±0.2 kcal/mol)

COC[C@H]1CC[C@@H](C(C)C)C1=O: 0.2
COC[C@H]1CC[C@H](C(C)C)C1=O: 0.0

## C7H6BrN3O3 (±0.6 kcal/mol)

O=C(NBr)Nc1ccc([N+](=O)[O-])cc1: 44.4
CC(=O)Nc1nc([N+](=O)[O-])ccc1Br: 32.3
C=C(C(C)=O)n1c(Br)nnc1C(=O)O: 0.0

## C5H6F5NO2 (±0.6 kcal/mol)

N=C(COC(F)(F)F)OCC(F)F: 11.3
N=C(CC(F)F)OCOC(F)(F)F: 7.4
O=CN(COC(F)(F)F)CC(F)F: 0.0

## C3H4BrNO (±0.16 kcal/mol)

O/N=C\C=C\Br: 0.9
O/N=C\C=C/Br: 0.7
O/N=C/C=C/Br: 0.2
O/N=C/C=C\Br: 0.0

## C12H15NO3 (±0.3 kcal/mol)

COCC[C@H](O)[C@@H](O)c1ccc(C#N)cc1: 0.4
COCC[C@H](O)[C@H](O)c1ccc(C#N)cc1: 0.0

## C6H7NO3 (±0.5 kcal/mol)

NCc1ccc(C(=O)O)o1: 5.2
CCc1coc(C(=O)O)n1: 0.0

## C11H20BClN2O4S (±0.3 kcal/mol)

CN[C@H]1C[C@](Cl)(B(O)O)CC[C@H]2[C@H]1SCC[C@H]2[N+](=O)[O-]: 3.5
CN[C@H]1C[C@](Cl)(B(O)O)CC[C@H]2[C@@H]1SCC[C@@H]2[N+](=O)[O-]: 3.3
CN[C@H]1C[C@](Cl)(B(O)O)CC[C@@H]2[C@@H]1SCC[C@@H]2[N+](=O)[O-]: 2.1
CN[C@H]1C[C@@](Cl)(B(O)O)CC[C@H]2[C@H]1SCC[C@@H]2[N+](=O)[O-]: 0.0